## Deprotonation enthalpies (calculated, gas phase, 298.15 K, machine-learned potential, ±2 kJ/mol)

### c1ncc2n[nH]nc2n1

| ion formed | atom | deprotonation enthalpy (kJ/mol) |
| --- | --- | --- |
| c1ncc2n[n-]nc2n1 | N | 1353.8 |

### c1ncc2ncc3cn[nH]c3c2n1

| ion formed | atom | deprotonation enthalpy (kJ/mol) |
| --- | --- | --- |
| c1ncc2ncc3cn[n-]c3c2n1 | N | 1397.7 |